Conformers (computed, gas phase, atoms numbered as in the SMILES, hydrogens last, ±0.1 kcal/mol)

chloromethylcyclobutane, ClCC1CCC1

conformer,shape,ΔE (kcal/mol)
1,Cl1-C2-C3-C4 -69°,0.00
2,Cl1-C2-C3-C4 54°,0.24

ClC[C@H]1CC[C@H]1C1CCC1

conformer,shape,ΔE (kcal/mol)
1,Cl1-C2-C3-C4 179°; C5-C6-C7-C8 -178°,0.00
2,Cl1-C2-C3-C4 67°; C5-C6-C7-C8 179°,0.17
3,Cl1-C2-C3-C4 74°; C5-C6-C7-C8 180°,0.42
4,Cl1-C2-C3-C4 -176°; C5-C6-C7-C8 -71°,0.45
5,Cl1-C2-C3-C4 65°; C5-C6-C7-C8 -177°,0.89

ClC[C@H]1CC[C@H]1c1ccccc1

conformer,shape,ΔE (kcal/mol)
1,Cl1-C2-C3-C4 72°; C5-C6-C7-C8 168°,0.00
2,Cl1-C2-C3-C4 179°; C5-C6-C7-C8 -164°,0.05
3,Cl1-C2-C3-C4 -43°; C5-C6-C7-C8 175°,1.54
4,Cl1-C2-C3-C4 -38°; C5-C6-C7-C8 12°,3.05